# Computed electron affinities of radicals (isolated molecules, 298.15 K, from a machine-learned potential, ±0.5 kcal/mol)

radical,anion,electron affinity (kcal/mol)
CN(C)C1C[C](N)C(=O)O1,CN(C)C1C[C-](N)C(=O)O1,26.7
CC(C)[C](O)C(=O)CP(C)C,CC(C)[C-](O)C(=O)CP(C)C,33.7
CN(C)C1CC([NH])C(=O)O1,CN(C)C1CC([NH-])C(=O)O1,34.7
C=COC(=O)[CH]O,C=COC(=O)[CH-]O,36.5
N[CH]C(=O)C(=O)c1cccs1,N[CH-]C(=O)C(=O)c1cccs1,42.6
[NH]CC(=O)C(=O)c1cccs1,[NH-]CC(=O)C(=O)c1cccs1,46.7
CC(=O)[CH]CC(CC=O)c1ccc(F)cc1,CC(=O)[CH-]CC(CC=O)c1ccc(F)cc1,51.8
[CH2]C(=O)CCC(CC=O)c1ccc(F)cc1,[CH2-]C(=O)CCC(CC=O)c1ccc(F)cc1,52.5
Cc1nc2cccc([NH])c2cc1S(C)(=O)=O,Cc1nc2cccc([NH-])c2cc1S(C)(=O)=O,56.6
CC(C)C(O)C(=O)[CH]P(C)C,CC(C)C(O)C(=O)[CH-]P(C)C,56.9
CC(=O)CCC([CH]C=O)c1ccc(F)cc1,CC(=O)CCC([CH-]C=O)c1ccc(F)cc1,57.3
C=COC(=O)C[O],C=COC(=O)C[O-],59.5
CC(C)C([O])C(=O)CP(C)C,CC(C)C([O-])C(=O)CP(C)C,60.5
[CH2]S(=O)(=O)c1cc2c(N)cccc2nc1C,[CH2-]S(=O)(=O)c1cc2c(N)cccc2nc1C,60.6
[CH2]S(=O)(=O)c1csc(Br)n1,[CH2-]S(=O)(=O)c1csc(Br)n1,61.1
C#Cc1nnsc1[C](S)C(=O)c1ccccc1N(C)C,C#Cc1nnsc1[C-](S)C(=O)c1ccccc1N(C)C,62.2
C#Cc1nnsc1C([S])C(=O)c1ccccc1N(C)C,C#Cc1nnsc1C([S-])C(=O)c1ccccc1N(C)C,71.3
[C]#Cc1nnsc1C(S)C(=O)c1ccccc1N(C)C,[C-]#Cc1nnsc1C(S)C(=O)c1ccccc1N(C)C,90.9